# Electron affinities of radicals (computed, gas phase, 298.15 K, ±0.6 kcal/mol)

| radical | anion | electron affinity (kcal/mol) |
| --- | --- | --- |
| O=C([CH]c1ccc([N+](=O)[O-])cc1)OP(=O)(O)O | O=C([CH-]c1ccc([N+](=O)[O-])cc1)OP(=O)(O)O | 83.2 |
| [O]P(=O)(O)OC(=O)Cc1ccc([N+](=O)[O-])cc1 | O=C(Cc1ccc([N+](=O)[O-])cc1)OP(=O)([O-])O | 118.5 |
| [CH2]C(=O)NCNC(=O)OCC(F)(F)F | [CH2-]C(=O)NCNC(=O)OCC(F)(F)F | 48.0 |
| CC(=O)[N]CNC(=O)OCC(F)(F)F | CC(=O)[N-]CNC(=O)OCC(F)(F)F | 76.9 |
| CC(=O)NC[N]C(=O)OCC(F)(F)F | CC(=O)NC[N-]C(=O)OCC(F)(F)F | 81.4 |